Enthalpies of isomers, computed (gas phase, 298.15 K)

**C12H14O4 (±1.1 kJ/mol)**

isomer,ΔH relative to the lowest isomer listed (kJ/mol)
COc1ccc(CC(=O)/C=C(/O)CO)cc1,28
COc1ccc(CC(=O)/C=C(\O)CO)cc1,0

**C11H21NO2 (±1 kJ/mol)**

isomer,ΔH relative to the lowest isomer listed (kJ/mol)
CN(C)[C@@H]1CCO[C@@H]1[C@@H](O)C1CCC1,6
CN(C)[C@@H]1CCO[C@H]1[C@H](O)C1CCC1,1
CN(C)[C@@H]1CCO[C@@H]1[C@H](O)C1CCC1,1
CN(C)[C@@H]1CCO[C@H]1[C@@H](O)C1CCC1,0

**C3H9NOSSi (±1.4 kJ/mol)**

isomer,ΔH relative to the lowest isomer listed (kJ/mol)
CSC/C([SiH3])=N/O,184
C[S@@](=O)/C=N/C[SiH3],183
O=C(CS)NC[SiH3],0

**C8H15N5O3 (±3 kJ/mol)**

isomer,ΔH relative to the lowest isomer listed (kJ/mol)
N[C@@H]1CN[C@]2(N)[C@@H](/C(C[N+](=O)[O-])=N/O)C[C@H]12,313
CC(C)(CC(N)=O)c1noc(N(O)CN)n1,0

**C14H19BrN4O2S2 (±1.4 kJ/mol)**

isomer,ΔH relative to the lowest isomer listed (kJ/mol)
CC[C@@H]1C[C@@H]2[C@H](/C=N\c3nnsc3Br)OCC[C@@H]2S[C@@H]1C(N)=O,12
CC[C@@H]1C[C@@H]2[C@H](/C=N\c3nnsc3Br)OCC[C@@H]2S[C@H]1C(N)=O,12
CC[C@@H]1C[C@@H]2[C@H](/C=N/c3nnsc3Br)OCC[C@@H]2S[C@H]1C(N)=O,6
CC[C@@H]1C[C@@H]2[C@@H](/C=N/c3nnsc3Br)OCC[C@H]2S[C@@H]1C(N)=O,0

**C3H5FO2S (±0.7 kJ/mol)**

isomer,ΔH relative to the lowest isomer listed (kJ/mol)
CS(=O)(=O)/C=C\F,13
CS(=O)(=O)/C=C/F,0

**C9H14OS (±2 kJ/mol)**

isomer,ΔH relative to the lowest isomer listed (kJ/mol)
C=C[C@@H](OC)S/C=C/C1CC1,143
C=C[C@@H](S/C=C/OC)C(=C)C,104
C=C[C@@H](CO)S/C=C/C(=C)C,52
C=C[C@@H](CC(C)=O)S/C=C/C,0

**C11H16BN5O3S (±1.3 kJ/mol)**

isomer,ΔH relative to the lowest isomer listed (kJ/mol)
O=C(N[C@@H]1CCCc2ncnnc21)N[C@H]1SC[C@@H]1B(O)O,17
O=C(N[C@@H]1SC[C@@H]1B(O)O)N[C@@H]1CCCc2ncnnc21,10
O=C(N[C@@H]1CCCc2ncnnc21)N[C@H]1SC[C@H]1B(O)O,7
O=C(N[C@@H]1SC[C@H]1B(O)O)N[C@@H]1CCCc2ncnnc21,0